Effects of one substituent, computed (isolated molecules, 298.15 K, from a machine-learned potential, ±0.5 kcal/mol)

Bond dissociation enthalpy

substituent: molecule; product; bond dissociation enthalpy (kcal/mol)
- amino: CSN1CCN(N)CC1; CSN1[CH]CN(N)CC1 + [H]; 92.4
- benzyl: CSN1CCN(Cc2ccccc2)CC1; CSN1[CH]CN(Cc2ccccc2)CC1 + [H]; 92.6
- methyl: CSN1CCN(C)CC1; CSN1[CH]CN(C)CC1 + [H]; 92.7
- acetyl: CSN1CCN(C(C)=O)CC1; CSN1[CH]CN(C(C)=O)CC1 + [H]; 93.4
- H: CSN1CCNCC1; CSN1[CH]CNCC1 + [H]; 93.7
- hydroxy: CSN1CCN(O)CC1; CSN1[CH]CN(O)CC1 + [H]; 93.7
- aminomethyl: CSN1CCN(CN)CC1; CSN1[CH]CN(CN)CC1 + [H]; 93.7
- bromo: CSN1CCN(Br)CC1; CSN1[CH]CN(Br)CC1 + [H]; 93.8
- methoxy: CON1CCN(SC)CC1; CON1C[CH]N(SC)CC1 + [H]; 93.8
- ethyl: CCN1CCN(SC)CC1; CCN1C[CH]N(SC)CC1 + [H]; 93.8
- cyano: CSN1CCN(C#N)CC1; CSN1[CH]CN(C#N)CC1 + [H]; 93.8
- chloro: CSN1CCN(Cl)CC1; CSN1[CH]CN(Cl)CC1 + [H]; 93.8
- vinyl: C=CN1CCN(SC)CC1; C=CN1C[CH]N(SC)CC1 + [H]; 93.8
- fluoro: CSN1CCN(F)CC1; CSN1[CH]CN(F)CC1 + [H]; 93.8
- nitro: CSN1CCN([N+](=O)[O-])CC1; CSN1[CH]CN([N+](=O)[O-])CC1 + [H]; 93.8
- mercapto: CSN1CCN(S)CC1; CSN1[CH]CN(S)CC1 + [H]; 93.8
- methoxycarbonyl: COC(=O)N1CCN(SC)CC1; COC(=O)N1C[CH]N(SC)CC1 + [H]; 93.9
- hydroxymethyl: CSN1CCN(CO)CC1; CSN1[CH]CN(CO)CC1 + [H]; 93.9
- acetamido: CSN1CCN(NC(C)=O)CC1; CSN1[CH]CN(NC(C)=O)CC1 + [H]; 93.9
- cyclopropyl: CSN1CCN(C2CC2)CC1; CSN1[CH]CN(C2CC2)CC1 + [H]; 93.9
- carboxy: CSN1CCN(C(=O)O)CC1; CSN1[CH]CN(C(=O)O)CC1 + [H]; 93.9
- phenyl: CSN1CCN(c2ccccc2)CC1; CSN1[CH]CN(c2ccccc2)CC1 + [H]; 94.0
- ethynyl: C#CN1CCN(SC)CC1; C#CN1C[CH]N(SC)CC1 + [H]; 94.0
- dimethylamino: CSN1CCN(N(C)C)CC1; CSN1[CH]CN(N(C)C)CC1 + [H]; 94.1
- trifluoromethyl: CSN1CCN(C(F)(F)F)CC1; CSN1[CH]CN(C(F)(F)F)CC1 + [H]; 94.1
- methylthio: CSN1CCN(SC)CC1; CSN1[CH]CN(SC)CC1 + [H]; 94.1
- isopropyl: CSN1CCN(C(C)C)CC1; CSN1[CH]CN(C(C)C)CC1 + [H]; 94.2
- acetoxy: CSN1CCN(OC(C)=O)CC1; CSN1[CH]CN(OC(C)=O)CC1 + [H]; 94.3
- formyl: CSN1CCN(C=O)CC1; CSN1[CH]CN(C=O)CC1 + [H]; 94.3
- methylsulfonyl: CSN1CCN(S(C)(=O)=O)CC1; CSN1[CH]CN(S(C)(=O)=O)CC1 + [H]; 94.4
- carbamoyl: CSN1CCN(C(N)=O)CC1; CSN1[CH]CN(C(N)=O)CC1 + [H]; 94.4
- tert-butyl: CSN1CCN(C(C)(C)C)CC1; CSN1[CH]CN(C(C)(C)C)CC1 + [H]; 95.3

- dimethylamino: CN(C)c1cc(S(C)(=O)=O)[nH]n1; CN(C)C1=N[N]C(S(C)(=O)=O)=C1 + [H]; 88.8
- amino: CS(=O)(=O)c1cc(N)n[nH]1; CS(=O)(=O)C1=CC(N)=N[N]1 + [H]; 93.7
- methylthio: CSc1cc(S(C)(=O)=O)[nH]n1; CSC1=N[N]C(S(C)(=O)=O)=C1 + [H]; 97.1
- methoxy: COc1cc(S(C)(=O)=O)[nH]n1; COC1=N[N]C(S(C)(=O)=O)=C1 + [H]; 99.2
- mercapto: CS(=O)(=O)c1cc(S)n[nH]1; CS(=O)(=O)C1=CC(S)=N[N]1 + [H]; 99.5
- acetamido: CC(=O)Nc1cc(S(C)(=O)=O)[nH]n1; CC(=O)NC1=N[N]C(S(C)(=O)=O)=C1 + [H]; 99.6
- hydroxy: CS(=O)(=O)c1cc(O)n[nH]1; CS(=O)(=O)C1=CC(O)=N[N]1 + [H]; 100.4
- phenyl: CS(=O)(=O)c1cc(-c2ccccc2)n[nH]1; CS(=O)(=O)C1=CC(c2ccccc2)=N[N]1 + [H]; 101.7
- vinyl: C=Cc1cc(S(C)(=O)=O)[nH]n1; C=CC1=N[N]C(S(C)(=O)=O)=C1 + [H]; 102.3
- cyclopropyl: CS(=O)(=O)c1cc(C2CC2)n[nH]1; CS(=O)(=O)C1=CC(C2CC2)=N[N]1 + [H]; 103.2
- acetoxy: CC(=O)Oc1cc(S(C)(=O)=O)[nH]n1; CC(=O)OC1=N[N]C(S(C)(=O)=O)=C1 + [H]; 104.9
- ethynyl: C#Cc1cc(S(C)(=O)=O)[nH]n1; C#CC1=N[N]C(S(C)(=O)=O)=C1 + [H]; 105.8
- chloro: CS(=O)(=O)c1cc(Cl)n[nH]1; CS(=O)(=O)C1=CC(Cl)=N[N]1 + [H]; 106.8
- tert-butyl: CC(C)(C)c1cc(S(C)(=O)=O)[nH]n1; CC(C)(C)C1=N[N]C(S(C)(=O)=O)=C1 + [H]; 106.8
- bromo: CS(=O)(=O)c1cc(Br)n[nH]1; CS(=O)(=O)C1=CC(Br)=N[N]1 + [H]; 106.9
- ethyl: CCc1cc(S(C)(=O)=O)[nH]n1; CCC1=N[N]C(S(C)(=O)=O)=C1 + [H]; 107.3
- isopropyl: CC(C)c1cc(S(C)(=O)=O)[nH]n1; CC(C)C1=N[N]C(S(C)(=O)=O)=C1 + [H]; 107.4
- fluoro: CS(=O)(=O)c1cc(F)n[nH]1; CS(=O)(=O)C1=CC(F)=N[N]1 + [H]; 107.4
- aminomethyl: CS(=O)(=O)c1cc(CN)n[nH]1; CS(=O)(=O)C1=CC(CN)=N[N]1 + [H]; 107.7
- benzyl: CS(=O)(=O)c1cc(Cc2ccccc2)n[nH]1; CS(=O)(=O)C1=CC(Cc2ccccc2)=N[N]1 + [H]; 107.9
- hydroxymethyl: CS(=O)(=O)c1cc(CO)n[nH]1; CS(=O)(=O)C1=CC(CO)=N[N]1 + [H]; 108.4
- H: CS(=O)(=O)c1ccn[nH]1; CS(=O)(=O)C1=CC=N[N]1 + [H]; 111.2
- carbamoyl: CS(=O)(=O)c1cc(C(N)=O)n[nH]1; CS(=O)(=O)C1=CC(C(N)=O)=N[N]1 + [H]; 111.5
- cyano: CS(=O)(=O)c1cc(C#N)n[nH]1; CS(=O)(=O)C1=CC(C#N)=N[N]1 + [H]; 111.6
- acetyl: CC(=O)c1cc(S(C)(=O)=O)[nH]n1; CC(=O)C1=N[N]C(S(C)(=O)=O)=C1 + [H]; 112.2
- methoxycarbonyl: COC(=O)c1cc(S(C)(=O)=O)[nH]n1; COC(=O)C1=N[N]C(S(C)(=O)=O)=C1 + [H]; 112.9
- formyl: CS(=O)(=O)c1cc(C=O)n[nH]1; CS(=O)(=O)C1=CC(C=O)=N[N]1 + [H]; 113.0
- carboxy: CS(=O)(=O)c1cc(C(=O)O)n[nH]1; CS(=O)(=O)C1=CC(C(=O)O)=N[N]1 + [H]; 113.0
- nitro: CS(=O)(=O)c1cc([N+](=O)[O-])n[nH]1; CS(=O)(=O)C1=CC([N+](=O)[O-])=N[N]1 + [H]; 115.0
- trifluoromethyl: CS(=O)(=O)c1cc(C(F)(F)F)n[nH]1; CS(=O)(=O)C1=CC(C(F)(F)F)=N[N]1 + [H]; 118.7

Proton affinity

substituent: molecule; product; proton affinity (kcal/mol)
- nitro: O=C(OCF)OC[N+](=O)[O-]; O=[N+]([O-])COC(=[OH+])OCF; 180.6
- fluoro: O=C(OCF)OCF; [OH+]=C(OCF)OCF; 185.2
- H: COC(=O)OCF; COC(=[OH+])OCF; 191.2
- cyclobutyl: O=C(OCF)OCC1CCC1; [OH+]=C(OCF)OCC1CCC1; 196.2
- 2-hydroxyethyl: O=C(OCF)OCCCO; OCCCOC(=[OH+])OCF; 203.5
- methoxymethyl: COCCOC(=O)OCF; COCCOC(=[OH+])OCF; 206.9